Reaction enthalpies from bond strengths (calculated, isolated molecules, 298.15 K, bond dissociation enthalpies in kJ/mol, ±2 kJ/mol):

C=Cc1cccc(CF)c1 + [H][H] → C=Cc1ccccc1 + CF
Broken: C-C in C=Cc1cccc(CF)c1 432.2, H-H in [H][H] 435.4
Formed: C-H in C=Cc1ccccc1 470.9, C-H in CF 422.7
ΔH = 867.6 - 893.6 = -26.0 kJ/mol

C=Cc1cccc(O)c1 + S → C=Cc1cccc(S)c1 + O
Broken: C-O in C=Cc1cccc(O)c1 466.1, S-H in S 380.5
Formed: C-S in C=Cc1cccc(S)c1 366.4, O-H in O 496.4
ΔH = 846.6 - 862.8 = -16.2 kJ/mol